Conformers, computed (gas phase, atoms numbered as in the SMILES, hydrogens last, ±0.1 kcal/mol):

OCCn1ncnc1CCc1ccccc1

| conformer | shape | ΔE (kcal/mol) |
| --- | --- | --- |
| 1 | H17-O1-C2-C3 -60°; O1-C2-C3-N4 72°; C2-C3-N4-N5 -33°; N7-C8-C9-C10 79°; C8-C9-C10-C11 63°; hydrogen bond O1-H···N5 2.06 Å | 0.00 |
| 2 | H17-O1-C2-C3 55°; O1-C2-C3-N4 -72°; C2-C3-N4-N5 44°; N7-C8-C9-C10 81°; C8-C9-C10-C11 61°; hydrogen bond O1-H···N5 2.05 Å | 0.24 |
| 3 | H17-O1-C2-C3 -76°; O1-C2-C3-N4 62°; C2-C3-N4-N5 75°; N7-C8-C9-C10 82°; C8-C9-C10-C11 63° | 1.70 |
| 4 | H17-O1-C2-C3 50°; O1-C2-C3-N4 -71°; C2-C3-N4-N5 52°; N7-C8-C9-C10 2°; C8-C9-C10-C11 -179°; hydrogen bond O1-H···N5 2.06 Å | 3.16 |

O=[N+]([O-])c1ccc([C@H]2CC[C@@H](F)CC2)cc1

| conformer | shape | ΔE (kcal/mol) |
| --- | --- | --- |
| 1 | O1-N2-C4-C5 1°; C6-C7-C8-C9 117°; C7 on C8 equatorial; F12 on C11 axial | 0.00 |
| 2 | O1-N2-C4-C5 1°; C6-C7-C8-C9 -65° | 6.73 |
| 3 | O1-N2-C4-C5 -179°; C6-C7-C8-C9 126° | 6.91 |

O=[N+]([O-])c1ccc([C@H]2CC[C@H](F)CC2)cc1

| conformer | shape | ΔE (kcal/mol) |
| --- | --- | --- |
| 1 | O1-N2-C4-C5 0°; C6-C7-C8-C9 118°; C7 on C8 equatorial; F12 on C11 equatorial | 0.00 |
| 2 | O1-N2-C4-C5 177°; C6-C7-C8-C9 4°; C7 on C8 axial; F12 on C11 axial | 2.08 |
| 3 | O1-N2-C4-C5 0°; C6-C7-C8-C9 -64°; C7 on C8 axial; F12 on C11 axial | 3.74 |
| 4 | O1-N2-C4-C5 179°; C6-C7-C8-C9 110° | 5.16 |

CCNCN(C(=O)Nc1ncsn1)N(CO)c1nn[nH]n1

| conformer | shape | ΔE (kcal/mol) |
| --- | --- | --- |
| 1 | C1-C2-N3-C4 179°; C2-N3-C4-N5 -179°; N3-C4-N5-C6 -58°; C4-N5-C6-O7 -176°; N5-C6-N8-C9 -173°; hydrogen bond N3-H···N18 2.26 Å; hydrogen bond N8-H···N3 1.94 Å; hydrogen bond O16-H···O7 1.84 Å | 0.00 |
| 2 | C1-C2-N3-C4 179°; C2-N3-C4-N5 74°; N3-C4-N5-C6 -107°; C4-N5-C6-O7 8°; N5-C6-N8-C9 -178°; hydrogen bond O16-H···N3 1.86 Å | 0.14 |
| 3 | C1-C2-N3-C4 -90°; C2-N3-C4-N5 58°; N3-C4-N5-C6 72°; C4-N5-C6-O7 -9°; N5-C6-N8-C9 -177°; hydrogen bond N8-H···O16 1.92 Å | 2.54 |
| 4 | C1-C2-N3-C4 -70°; C2-N3-C4-N5 -61°; N3-C4-N5-C6 137°; C4-N5-C6-O7 -177°; N5-C6-N8-C9 -170°; hydrogen bond O16-H···O7 1.85 Å | 5.06 |
| 5 | C1-C2-N3-C4 -179°; C2-N3-C4-N5 -64°; N3-C4-N5-C6 102°; C4-N5-C6-O7 -2°; N5-C6-N8-C9 46°; hydrogen bond O16-H···N10 1.87 Å | 5.36 |

CC[C@@H]1CNC[C@@H]1Oc1cccc2nccnc12

| conformer | shape | ΔE (kcal/mol) |
| --- | --- | --- |
| 1 | C1-C2-C3-C4 177°; C6-C7-O8-C9 78°; C7-O8-C9-C10 -2° | 0.00 |
| 2 | C1-C2-C3-C4 -64°; C6-C7-O8-C9 70°; C7-O8-C9-C10 73° | 0.54 |
| 3 | C1-C2-C3-C4 -177°; C6-C7-O8-C9 129°; C7-O8-C9-C10 130° | 1.36 |
| 4 | C1-C2-C3-C4 -62°; C6-C7-O8-C9 79°; C7-O8-C9-C10 -113° | 1.58 |
| 5 | C1-C2-C3-C4 -66°; C6-C7-O8-C9 123°; C7-O8-C9-C10 128° | 2.34 |

CC[C@@H]1CNC[C@H]1Oc1cccc2nccnc12

| conformer | shape | ΔE (kcal/mol) |
| --- | --- | --- |
| 1 | C1-C2-C3-C4 -170°; C6-C7-O8-C9 171°; C7-O8-C9-C10 63° | 0.00 |
| 2 | C1-C2-C3-C4 -73°; C6-C7-O8-C9 -169°; C7-O8-C9-C10 0° | 0.08 |
| 3 | C1-C2-C3-C4 -64°; C6-C7-O8-C9 -76°; C7-O8-C9-C10 4° | 0.24 |
| 4 | C1-C2-C3-C4 -176°; C6-C7-O8-C9 -174°; C7-O8-C9-C10 -117° | 0.57 |